Computed enthalpies of homolysis (gas phase, 298.15 K, some bonds left out, machine-learned potential, ±0.02 eV)

C=C(C)C1NC1CC#N

bond  radicals formed                            enthalpy of homolysis (eV)
C-C   [CH2]C1NC1C(=C)C + [C]#N                   5.176
C-H   [CH]=C(C)C1NC1CC#N + hydrogen atom ([H])   4.918
C-C   C=[C]C + N#CCC1[CH]N1                      4.627
C-H   C=C(C)C1N[C]1CC#N + hydrogen atom ([H])    4.585
C-C   C=[C]C1NC1CC#N + methyl radical ([CH3])    4.361
N-H   C=C(C)C1[N]C1CC#N + hydrogen atom ([H])    4.192
C-C   C=C(C)C1[CH]N1 + [CH2]C#N                  3.937
C-H   C=C(C)C1NC1[CH]C#N + hydrogen atom ([H])   3.917
C-H   [CH2]C(=C)C1NC1CC#N + hydrogen atom ([H])  3.879

C=C(C)C1NC1SC

bond  radicals formed                          enthalpy of homolysis (eV)
C-H   [CH]=C(C)C1NC1SC + hydrogen atom ([H])   4.888
C-C   C=[C]C + CSC1[CH]N1                      4.573
C-C   C=[C]C1NC1SC + methyl radical ([CH3])    4.362
C-H   C=C(C)C1N[C]1SC + hydrogen atom ([H])    4.323
N-H   C=C(C)C1[N]C1SC + hydrogen atom ([H])    4.151
C-H   C=C(C)[C]1NC1SC + hydrogen atom ([H])    4.111
C-H   [CH2]SC1NC1C(=C)C + hydrogen atom ([H])  4.102
C-H   [CH2]C(=C)C1NC1SC + hydrogen atom ([H])  3.833
C-S   C=C(C)C1[CH]N1 + C[S]                    3.487
C-S   C=C(C)C1NC1[S] + methyl radical ([CH3])  3.034